# Bonds broken and formed (calculated, gas phase, 298.15 K, bond dissociation enthalpies in kcal/mol, ±0.6 kcal/mol)

N#Cc1ccc(CC(N)C(N)=O)cc1 + hydrogen fluoride, F -> NF + N#Cc1ccc(CCC(N)=O)cc1; broken N-C in N#Cc1ccc(CC(N)C(N)=O)cc1 83.6, F-H in hydrogen fluoride, F 136.3; formed N-F in NF 69.7, C-H in N#Cc1ccc(CCC(N)=O)cc1 94.8; ΔH 219.9 - 164.5 = 55.4 kcal/mol